## Effects of one substituent, computed (gas phase, 298.15 K, from a machine-learned potential, ±0.5 kcal/mol)

### Bond dissociation enthalpy

substituent: molecule | product | bond dissociation enthalpy (kcal/mol)
- dimethylamino: CN(C)c1cccc2cc[nH]c12 | CN(C)c1cccc2c1[N]C=C2 + [H] | 88.5
- acetamido: CC(=O)Nc1cccc2cc[nH]c12 | CC(=O)Nc1cccc2c1[N]C=C2 + [H] | 90.4
- isopropyl: CC(C)c1cccc2cc[nH]c12 | CC(C)c1cccc2c1[N]C=C2 + [H] | 90.6
- aminomethyl: NCc1cccc2cc[nH]c12 | NCc1cccc2c1[N]C=C2 + [H] | 94.2
- methylsulfonyl: CS(=O)(=O)c1cccc2cc[nH]c12 | CS(=O)(=O)c1cccc2c1[N]C=C2 + [H] | 98.6
- acetyl: CC(=O)c1cccc2cc[nH]c12 | CC(=O)c1cccc2c1[N]C=C2 + [H] | 98.6
- carboxy: O=C(O)c1cccc2cc[nH]c12 | O=C(O)c1cccc2c1[N]C=C2 + [H] | 101.6
- nitro: O=[N+]([O-])c1cccc2cc[nH]c12 | O=[N+]([O-])c1cccc2c1[N]C=C2 + [H] | 103.1

- aminomethyl: CCCOC(=O)NCCN | [CH2]CC + NCCNC([O])=O | 88.9
- phenyl: CCCOC(=O)NCc1ccccc1 | [CH2]CC + [O]C(=O)NCc1ccccc1 | 89.9
- acetyl: CCCOC(=O)NCC(C)=O | [CH2]CC + CC(=O)CNC([O])=O | 89.9
- fluoro: CCCOC(=O)NCF | [CH2]CC + [O]C(=O)NCF | 90.1
- ethynyl: C#CCNC(=O)OCCC | C#CCNC([O])=O + [CH2]CC | 90.3
- acetamido: CCCOC(=O)NCNC(C)=O | [CH2]CC + CC(=O)NCNC([O])=O | 90.6
- hydroxy: CCCOC(=O)NCO | [CH2]CC + [O]C(=O)NCO | 91.2
- nitro: CCCOC(=O)NC[N+](=O)[O-] | [CH2]CC + [O]C(=O)NC[N+](=O)[O-] | 93.0

### Proton affinity

substituent: molecule | product | proton affinity (kcal/mol)
- formyl: O=Cc1cccnc1F | O=Cc1ccc[nH+]c1F | 204.8
- bromo: Fc1ncccc1Br | Fc1[nH+]cccc1Br | 207.6
- acetyl: CC(=O)c1cccnc1F | CC(=O)c1ccc[nH+]c1F | 208.4
- hydroxy: Oc1cccnc1F | Oc1ccc[nH+]c1F | 209.6
- ethynyl: C#Cc1cccnc1F | C#Cc1ccc[nH+]c1F | 210.2
- methylthio: CSc1cccnc1F | CSc1ccc[nH+]c1F | 215.3
- amino: Nc1cccnc1F | Nc1ccc[nH+]c1F | 216.7
- tert-butyl: CC(C)(C)c1cccnc1F | CC(C)(C)c1ccc[nH+]c1F | 217.5